Conformers, calculated (isolated molecules, atoms numbered as in the SMILES, hydrogens last, ±0.004 eV)

O=C(O)[C@@H]1CC[C@]2(NO)C[C@@H]2N1:

| conformer | shape | energy above the lowest (eV) |
| --- | --- | --- |
| 1 | O1-C2-O3-H13 -1°; O1-C2-C4-C5 96°; C6-C7-N8-O9 55°; C7-N8-O9-H20 119° | 0.000 |
| 2 | O1-C2-O3-H13 -1°; O1-C2-C4-C5 98°; C6-C7-N8-O9 -57°; C7-N8-O9-H20 -120° | 0.025 |
| 3 | O1-C2-O3-H13 -179°; O1-C2-C4-C5 -78°; C6-C7-N8-O9 56°; C7-N8-O9-H20 125°; hydrogen bond O3-H···N12 1.94 Å | 0.050 |
| 4 | O1-C2-O3-H13 -1°; O1-C2-C4-C5 97°; C6-C7-N8-O9 -79°; C7-N8-O9-H20 126° | 0.061 |
| 5 | O1-C2-O3-H13 -178°; O1-C2-C4-C5 -79°; C6-C7-N8-O9 78°; C7-N8-O9-H20 -127°; hydrogen bond O3-H···N12 1.94 Å | 0.087 |

CC(C)(C)c1cc2ccc(CN)cc2o1:

| conformer | shape | energy above the lowest (eV) |
| --- | --- | --- |
| 1 | C1-C2-C5-C6 1°; C9-C10-C11-N12 89°; C10-C11-N12-H30 -57° | 0.000 |
| 2 | C1-C2-C5-C6 -121°; C9-C10-C11-N12 77°; C10-C11-N12-H30 -60° | 0.000 |
| 3 | C1-C2-C5-C6 -4°; C9-C10-C11-N12 147°; C10-C11-N12-H30 176° | 0.002 |
| 4 | C1-C2-C5-C6 2°; C9-C10-C11-N12 50°; C10-C11-N12-H30 63° | 0.008 |